Conformers, calculated (isolated molecules, atoms numbered as in the SMILES, hydrogens last, machine-learned potential, ±0.1 kcal/mol)

C#C[C@@H]1CC[C@@H](C(=C)/N=N/[C@@H]2CC[C@@H]2[Si](C)(C)C)CN1:

conformer	shape	relative energy (kcal/mol)
1	C5-C6-C7-C8 24°; C6-C7-N9-N10 -9°; N9-N10-C11-C12 -133°; C13-C14-Si15-C16 -53°; C2 on C3 equatorial; C7 on C6 equatorial	0.00
2	C5-C6-C7-C8 -113°; C6-C7-N9-N10 144°; N9-N10-C11-C12 -132°; C13-C14-Si15-C16 73°; C2 on C3 equatorial; C7 on C6 equatorial	2.56
3	C5-C6-C7-C8 -125°; C6-C7-N9-N10 -161°; N9-N10-C11-C12 -139°; C13-C14-Si15-C16 -174°; C2 on C3 equatorial; C7 on C6 equatorial	2.70
4	C5-C6-C7-C8 5°; C6-C7-N9-N10 -132°; N9-N10-C11-C12 -108°; C13-C14-Si15-C16 -174°; C2 on C3 equatorial; C7 on C6 equatorial	2.80
5	C5-C6-C7-C8 -108°; C6-C7-N9-N10 -135°; N9-N10-C11-C12 -6°; C13-C14-Si15-C16 -167°; C2 on C3 equatorial; C7 on C6 equatorial	3.09

C#C[C@@H]1CC[C@@H](C(=C)/N=N/[C@H]2CC[C@@H]2[Si](C)(C)C)CN1:

conformer	shape	relative energy (kcal/mol)
1	C5-C6-C7-C8 105°; C6-C7-N9-N10 -6°; N9-N10-C11-C12 141°; C13-C14-Si15-C16 -174°; C2 on C3 axial; C7 on C6 axial	0.00
2	C5-C6-C7-C8 8°; C6-C7-N9-N10 6°; N9-N10-C11-C12 144°; C13-C14-Si15-C16 -173°; C2 on C3 axial; C7 on C6 axial	2.17
3	C5-C6-C7-C8 114°; C6-C7-N9-N10 141°; N9-N10-C11-C12 143°; C13-C14-Si15-C16 -52°; C2 on C3 axial; C7 on C6 axial	2.97
4	C5-C6-C7-C8 117°; C6-C7-N9-N10 142°; N9-N10-C11-C12 11°; C13-C14-Si15-C16 -54°; C2 on C3 axial; C7 on C6 axial	3.88
5	C5-C6-C7-C8 -7°; C6-C7-N9-N10 141°; N9-N10-C11-C12 150°; C13-C14-Si15-C16 -54°; C2 on C3 axial; C7 on C6 axial	4.25

C#C[C@@H]1CC[C@@H](C(=O)OC)CCC[C@@]1(SC)N(O)C(N)=O:

conformer	shape	relative energy (kcal/mol)
1	C5-C6-C7-O8 84°; C6-C7-O9-C10 177°; C13-C14-S15-C16 -160°; C13-C14-N17-O18 174°; C14-N17-O18-H41 -116°	0.00
2	C5-C6-C7-O8 136°; C6-C7-O9-C10 -180°; C13-C14-S15-C16 -177°; C13-C14-N17-O18 145°; C14-N17-O18-H41 171°; hydrogen bond O18-H···O21 1.81 Å	0.29
3	C5-C6-C7-O8 8°; C6-C7-O9-C10 -179°; C13-C14-S15-C16 52°; C13-C14-N17-O18 50°; C14-N17-O18-H41 137°; hydrogen bond O18-H···O21 1.74 Å	0.82
4	C5-C6-C7-O8 -117°; C6-C7-O9-C10 180°; C13-C14-S15-C16 58°; C13-C14-N17-O18 62°; C14-N17-O18-H41 146°; hydrogen bond O18-H···O21 1.72 Å	1.25
5	C5-C6-C7-O8 -113°; C6-C7-O9-C10 180°; C13-C14-S15-C16 177°; C13-C14-N17-O18 154°; C14-N17-O18-H41 164°; hydrogen bond O18-H···O21 1.80 Å	1.69

C#C[C@@H]1CC[C@@H](C(=O)OC)CCC[C@]1(SC)N(O)C(N)=O:

conformer	shape	relative energy (kcal/mol)
1	C5-C6-C7-O8 -1°; C6-C7-O9-C10 179°; C13-C14-S15-C16 -35°; C13-C14-N17-O18 -174°; C14-N17-O18-H41 97°	0.00
2	C5-C6-C7-O8 172°; C6-C7-O9-C10 -179°; C13-C14-S15-C16 179°; C13-C14-N17-O18 -172°; C14-N17-O18-H41 97°	1.70
3	C5-C6-C7-O8 -131°; C6-C7-O9-C10 179°; C13-C14-S15-C16 180°; C13-C14-N17-O18 57°; C14-N17-O18-H41 52°	2.17
4	C5-C6-C7-O8 20°; C6-C7-O9-C10 -177°; C13-C14-S15-C16 -62°; C13-C14-N17-O18 -31°; C14-N17-O18-H41 -143°; hydrogen bond O18-H···O21 1.80 Å	2.22
5	C5-C6-C7-O8 92°; C6-C7-O9-C10 176°; C13-C14-S15-C16 -64°; C13-C14-N17-O18 -29°; C14-N17-O18-H41 -141°; hydrogen bond O18-H···O21 1.80 Å	2.80